## Calculated isomers (isolated molecules, 298.15 K)

### C9H13NO2S (±1 kJ/mol)

isomer                             enthalpy above the lowest of these (kJ/mol)
CS(=O)(=O)[C@@H]1C=CCC[C@H]1CC#N   0.0
CS(=O)(=O)[C@@H]1C=CCC[C@@H]1CC#N  7.7

### C6H9NO3 (±0.8 kJ/mol)

isomer               enthalpy above the lowest of these (kJ/mol)
CC(=O)C/C=N\OC(C)=O  0.0
CC(=O)C/C=N/OC(C)=O  3.0

### C7H10N2O2 (±2 kJ/mol)

isomer                     enthalpy above the lowest of these (kJ/mol)
C/N=C(/CC#N)COC(C)=O       0.0
C/N=C(\CC#N)CC(=O)OC       5.6
CO/C(CC#N)=N/C[C@@H]1CO1   151.3
COC(=O)C/C=C/CC=[N+]=[N-]  153.8
CO/C(C[C@@H]1CO1)=N/CC#N   154.4

### C8H16NOP (±0.9 kJ/mol)

isomer                 enthalpy above the lowest of these (kJ/mol)
CN(C)/C=C/C(=O)CP(C)C  0.0
CN(C)/C=C\C(=O)CP(C)C  22.2

### C6H11NO3 (±0.8 kJ/mol)

isomer              enthalpy above the lowest of these (kJ/mol)
COC(=O)C/N=C(\C)OC  0.0
COC(=O)C/N=C(/C)OC  16.8

### C19H32N2 (±1.3 kJ/mol)

isomer                                                enthalpy above the lowest of these (kJ/mol)
CC(C)(C)[C@@H]1CCCN(C#N)[C@@H]2CCCC[C@H]3CC[C@]32C1   0.0
CC(C)(C)[C@@H]1CCCN(C#N)[C@H]2CCCC[C@@H]3CC[C@@]32C1  7.9
CC(C)(C)[C@@H]1CCCN(C#N)[C@@H]2CCCC[C@@H]3CC[C@]32C1  12.9
CC(C)(C)[C@@H]1CCCN(C#N)[C@@H]2CCCC[C@H]3CC[C@@]32C1  26.7

### C7H13NO2 (±0.8 kJ/mol)

isomer                    enthalpy above the lowest of these (kJ/mol)
C1CO[C@@H]2COCN[C@@H]2C1  0.0
C1CO[C@@H]2COCN[C@H]2C1   3.5

### C7H11NOSi (±1.9 kJ/mol)

isomer                       enthalpy above the lowest of these (kJ/mol)
CO[SiH2]c1ccc(N)cc1          0.0
NCO[SiH2]c1ccccc1            1.2
Nc1ccc(CO[SiH3])cc1          28.6
O[C@@H](C[SiH3])c1ccncc1     136.7
COCc1ncccc1[SiH3]            175.5
NC(=O)/C=C/C=C/C=C/[SiH3]    184.5
C/N=C(\[SiH3])Cc1ccco1       252.0
C=C[C@@H](CC#N)O/C=C/[SiH3]  280.7